**Computed conformers (gas phase, atoms numbered as in the SMILES, hydrogens last, from a machine-learned potential, ±0.1 kcal/mol)**

COc1cccc(S(=O)(=O)NCOC(C)=O)c1:

conformer  shape                                                                                                                              relative energy (kcal/mol)
1          C1-O2-C3-C4 -180°; C6-C7-S8-O9 150°; C7-S8-N11-C12 63°; S8-N11-C12-O13 -87°; N11-C12-O13-C14 130°                                  0.00
2          C1-O2-C3-C4 -179°; C6-C7-S8-O9 33°; C7-S8-N11-C12 149°; S8-N11-C12-O13 64°; N11-C12-O13-C14 65°; hydrogen bond N11-H···O16 2.29 Å  0.05
3          C1-O2-C3-C4 179°; C6-C7-S8-O9 -158°; C7-S8-N11-C12 -108°; S8-N11-C12-O13 -79°; N11-C12-O13-C14 -67°                                0.15
4          C1-O2-C3-C4 179°; C6-C7-S8-O9 -164°; C7-S8-N11-C12 75°; S8-N11-C12-O13 117°; N11-C12-O13-C14 68°                                   0.68
5          C1-O2-C3-C4 2°; C6-C7-S8-O9 -16°; C7-S8-N11-C12 -65°; S8-N11-C12-O13 87°; N11-C12-O13-C14 -130°                                    0.69

CS(=O)(=O)CNS(=O)(=O)c1cccc(Br)c1:

conformer  shape                                                                    relative energy (kcal/mol)
1          C1-S2-C5-N6 65°; S2-C5-N6-S7 -147°; C5-N6-S7-O8 178°; N6-S7-C10-C11 93°  0.00
2          C1-S2-C5-N6 -70°; S2-C5-N6-S7 104°; C5-N6-S7-O8 -14°; N6-S7-C10-C11 81°  0.01
3          C1-S2-C5-N6 -68°; S2-C5-N6-S7 101°; C5-N6-S7-O8 -2°; N6-S7-C10-C11 95°   0.03
4          C1-S2-C5-N6 69°; S2-C5-N6-S7 -105°; C5-N6-S7-O8 144°; N6-S7-C10-C11 90°  0.08
5          C1-S2-C5-N6 -74°; S2-C5-N6-S7 124°; C5-N6-S7-O8 37°; N6-S7-C10-C11 99°   0.82

CS(=O)(=O)CNS(=O)(=O)c1cccc(C2CC2)c1:

conformer  shape                                                                                            relative energy (kcal/mol)
1          C1-S2-C5-N6 65°; S2-C5-N6-S7 -158°; C5-N6-S7-O8 49°; N6-S7-C10-C11 -88°; C13-C14-C15-C16 34°     0.00
2          C1-S2-C5-N6 66°; S2-C5-N6-S7 -161°; C5-N6-S7-O8 180°; N6-S7-C10-C11 92°; C13-C14-C15-C16 77°     0.98
3          C1-S2-C5-N6 66°; S2-C5-N6-S7 -162°; C5-N6-S7-O8 -179°; N6-S7-C10-C11 92°; C13-C14-C15-C16 -126°  1.11
4          C1-S2-C5-N6 -69°; S2-C5-N6-S7 103°; C5-N6-S7-O8 -142°; N6-S7-C10-C11 87°; C13-C14-C15-C16 118°   1.32
5          C1-S2-C5-N6 -68°; S2-C5-N6-S7 102°; C5-N6-S7-O8 -141°; N6-S7-C10-C11 -95°; C13-C14-C15-C16 137°  1.34

CS(=O)(=O)CNS(=O)(=O)c1cccc(CN)c1:

conformer  shape                                                                                            relative energy (kcal/mol)
1          C1-S2-C5-N6 -66°; S2-C5-N6-S7 160°; C5-N6-S7-O8 -50°; N6-S7-C10-C11 92°; C13-C14-C15-N16 -142°   0.00
2          C1-S2-C5-N6 66°; S2-C5-N6-S7 -160°; C5-N6-S7-O8 -179°; N6-S7-C10-C11 -83°; C13-C14-C15-N16 -36°  0.15
3          C1-S2-C5-N6 -66°; S2-C5-N6-S7 160°; C5-N6-S7-O8 179°; N6-S7-C10-C11 -99°; C13-C14-C15-N16 146°   0.22
4          C1-S2-C5-N6 -68°; S2-C5-N6-S7 102°; C5-N6-S7-O8 -138°; N6-S7-C10-C11 85°; C13-C14-C15-N16 91°    0.93
5          C1-S2-C5-N6 70°; S2-C5-N6-S7 -104°; C5-N6-S7-O8 14°; N6-S7-C10-C11 99°; C13-C14-C15-N16 -88°     1.05

CS(=O)(=O)CNS(=O)(=O)c1cccc(O)c1:

conformer  shape                                                                                           relative energy (kcal/mol)
1          C1-S2-C5-N6 -67°; S2-C5-N6-S7 162°; C5-N6-S7-O8 178°; N6-S7-C10-C11 80°; C13-C14-O15-H26 179°   0.00
2          C1-S2-C5-N6 68°; S2-C5-N6-S7 -100°; C5-N6-S7-O8 0°; N6-S7-C10-C11 83°; C13-C14-O15-H26 179°     0.13
3          C1-S2-C5-N6 -67°; S2-C5-N6-S7 103°; C5-N6-S7-O8 -142°; N6-S7-C10-C11 84°; C13-C14-O15-H26 179°  0.23
4          C1-S2-C5-N6 70°; S2-C5-N6-S7 -105°; C5-N6-S7-O8 15°; N6-S7-C10-C11 -80°; C13-C14-O15-H26 -1°    0.44
5          C1-S2-C5-N6 68°; S2-C5-N6-S7 -101°; C5-N6-S7-O8 6°; N6-S7-C10-C11 93°; C13-C14-O15-H26 0°       0.48

CS(=O)(=O)CNS(=O)(=O)c1cccc(S)c1:

conformer  shape                                                                                           relative energy (kcal/mol)
1          C1-S2-C5-N6 -65°; S2-C5-N6-S7 158°; C5-N6-S7-O8 -179°; N6-S7-C10-C11 87°; C13-C14-S15-H26 179°  0.00
2          C1-S2-C5-N6 -66°; S2-C5-N6-S7 158°; C5-N6-S7-O8 -49°; N6-S7-C10-C11 84°; C13-C14-S15-H26 -1°    0.14
3          C1-S2-C5-N6 69°; S2-C5-N6-S7 -105°; C5-N6-S7-O8 16°; N6-S7-C10-C11 -80°; C13-C14-S15-H26 3°     0.34
4          C1-S2-C5-N6 -68°; S2-C5-N6-S7 105°; C5-N6-S7-O8 -144°; N6-S7-C10-C11 -93°; C13-C14-S15-H26 -2°  0.38